**Computed effects of one substituent (gas phase, 298.15 K, machine-learned potential, ±2 kJ/mol)**

**Bond dissociation enthalpy**

| substituent | molecule | product | bond dissociation enthalpy (kJ/mol) |
| --- | --- | --- | --- |
| fluoro | NC(=O)c1cc(F)[nH]n1 | NC(=O)c1[c]c(F)[nH]n1 + [H] | 518.3 |
| methylthio | CSc1cc(C(N)=O)n[nH]1 | CSc1[c]c(C(N)=O)n[nH]1 + [H] | 511.8 |
| mercapto | NC(=O)c1cc(S)[nH]n1 | NC(=O)c1[c]c(S)[nH]n1 + [H] | 514.1 |
| aminomethyl | NCc1cc(C(N)=O)n[nH]1 | NCc1[c]c(C(N)=O)n[nH]1 + [H] | 511.0 |
| acetamido | CC(=O)Nc1cc(C(N)=O)n[nH]1 | CC(=O)Nc1[c]c(C(N)=O)n[nH]1 + [H] | 512.8 |
| ethyl | CCc1cc(C(N)=O)n[nH]1 | CCc1[c]c(C(N)=O)n[nH]1 + [H] | 510.9 |
| cyclopropyl | NC(=O)c1cc(C2CC2)[nH]n1 | NC(=O)c1[c]c(C2CC2)[nH]n1 + [H] | 510.4 |
| tert-butyl | CC(C)(C)c1cc(C(N)=O)n[nH]1 | CC(C)(C)c1[c]c(C(N)=O)n[nH]1 + [H] | 509.7 |

| substituent | molecule | product | bond dissociation enthalpy (kJ/mol) |
| --- | --- | --- | --- |
| allyl | C=CCC(O)(CC(N)=O)OC | C=CCC(O)([CH]C(N)=O)OC + [H] | 413.6 |
| chloromethyl | COC(O)(CCl)CC(N)=O | COC(O)([CH]C(N)=O)CCl + [H] | 414.8 |
| aminomethyl | COC(O)(CN)CC(N)=O | COC(O)([CH]C(N)=O)CN + [H] | 407.8 |
| cyclopropyl | COC(O)(CC(N)=O)C1CC1 | COC(O)([CH]C(N)=O)C1CC1 + [H] | 414.8 |
| trifluoromethoxy | COC(O)(CC(N)=O)OC(F)(F)F | COC(O)([CH]C(N)=O)OC(F)(F)F + [H] | 412.9 |
| H | COC(O)CC(N)=O | COC(O)[CH]C(N)=O + [H] | 413.5 |

**Proton affinity**

| substituent | molecule | product | proton affinity (kJ/mol) |
| --- | --- | --- | --- |
| ethyl | CCc1nccc(F)n1 | CCc1nccc(F)[nH+]1 | 870.4 |
| phenyl | Fc1ccnc(-c2ccccc2)n1 | Fc1ccnc(-c2ccccc2)[nH+]1 | 877.8 |
| benzyl | Fc1ccnc(Cc2ccccc2)n1 | Fc1ccnc(Cc2ccccc2)[nH+]1 | 893.6 |
| cyano | N#Cc1nccc(F)n1 | N#Cc1nccc(F)[nH+]1 | 789.5 |
| carboxy | O=C(O)c1nccc(F)n1 | O=C(O)c1nccc(F)[nH+]1 | 845.8 |
| chloro | Fc1ccnc(Cl)n1 | Fc1ccnc(Cl)[nH+]1 | 825.6 |
| fluoro | Fc1ccnc(F)n1 | Fc1ccnc(F)[nH+]1 | 804.3 |
| bromo | Fc1ccnc(Br)n1 | Fc1ccnc(Br)[nH+]1 | 831.0 |